Distorted molecules, calculated positions (Å) and forces (kcal/mol/Å, ±0.2). Atoms in the order of the SMILES, hydrogens last

CC(C)[C@H]1C[C@@H]1c1ccccc1

Energy above the relaxed shape: 234.1 kcal/mol

28
positions, forces
C -2.012 0.011 -2.083 26.7 -164.2 -103.0
C -2.280 0.022 -0.748 2.0 227.8 87.4
C -3.156 1.429 -0.432 30.6 -24.1 -253.0
C -1.187 0.408 0.081 206.8 11.6 65.5
C -0.912 0.263 1.693 -150.3 -151.2 -170.7
C -0.172 -0.827 0.629 -94.3 70.6 21.9
C 1.267 -0.524 0.595 14.5 -115.8 -37.6
C 1.989 0.603 0.765 135.7 -154.5 -24.9
C 3.448 0.553 0.895 -211.8 196.1 34.9
C 3.850 -0.526 0.556 321.9 -206.7 -91.2
C 3.405 -1.760 0.176 -75.3 -31.0 30.1
C 2.008 -1.737 0.309 6.5 -70.9 -3.9
H -1.233 -0.934 -2.135 -41.5 35.8 -14.2
H -1.488 0.650 -2.667 41.4 74.1 -8.0
H -2.851 -0.202 -2.742 -8.0 -12.1 5.4
H -2.839 -0.472 -0.155 -94.9 -124.5 56.9
H -2.697 2.377 -0.981 -15.6 -46.6 33.8
H -4.093 1.185 -1.083 28.1 16.3 11.9
H -3.609 1.626 0.367 -56.8 31.3 169.9
H -0.448 1.247 -0.316 -41.5 -39.5 8.1
H -1.991 -0.187 1.868 58.3 25.6 34.2
H -0.331 0.875 2.207 46.4 62.3 52.8
H -0.758 -1.886 0.473 53.0 59.9 15.5
H 1.482 1.297 1.019 -133.5 220.3 68.5
H 4.011 1.395 1.081 21.4 34.9 10.4
H 5.112 -0.426 0.416 -64.9 -18.0 14.6
H 3.996 -2.725 0.193 -15.7 38.1 -11.5
H 1.502 -2.796 0.300 10.9 54.6 -4.0

C#CC[C@H](c1ccccc1)[N+](=O)[O-]

Energy above the relaxed shape: 8.9 kcal/mol

22
positions, forces
C -2.580 2.468 2.521 -0.8 1.8 1.4
C -2.160 1.576 1.830 0.6 -1.3 -1.0
C -1.601 0.525 0.986 0.4 -0.5 -0.8
C -0.215 0.885 0.461 -0.5 1.6 -0.1
C 0.360 -0.155 -0.462 -3.5 8.3 4.8
C 0.532 -1.475 -0.044 -18.0 49.6 18.2
C 1.035 -2.318 -0.955 20.0 -148.0 48.4
C 1.392 -2.057 -2.220 6.4 33.4 -44.0
C 1.221 -0.743 -2.639 2.5 4.4 -10.2
C 0.711 0.206 -1.760 -0.5 0.6 0.3
N 0.731 1.076 1.627 0.1 0.6 -0.8
O 1.515 2.006 1.554 -0.1 -0.2 0.1
O 0.668 0.270 2.541 0.0 -0.5 0.4
H -2.956 3.247 3.138 0.1 -0.4 -0.3
H -2.240 0.358 0.118 0.1 0.1 0.4
H -1.545 -0.411 1.540 -0.1 0.1 0.1
H -0.228 1.856 -0.026 -0.1 0.3 0.1
H 0.283 -1.756 0.969 1.8 -3.8 -2.4
H 1.188 -3.438 -0.588 -7.5 54.7 -18.2
H 1.794 -2.794 -2.899 -0.9 -2.2 3.9
H 1.491 -0.454 -3.645 -0.3 1.5 -0.2
H 0.588 1.231 -2.082 0.1 -0.3 0.1

NC(=O)/C=C\[C@H](O)CCO

Energy above the relaxed shape: 38.9 kcal/mol

21
positions, forces
N -1.933 -3.285 0.721 49.3 19.4 -29.4
C -1.443 -2.119 0.353 3.0 86.1 4.7
O -2.117 -1.064 0.366 7.5 -31.7 -4.9
C -0.007 -2.058 0.021 54.6 -62.3 -24.1
C 0.800 -0.977 -0.145 -111.3 -1.4 24.4
C 0.314 0.429 0.033 15.1 41.7 -51.0
O -0.667 0.872 -0.997 10.5 -42.7 25.0
C 1.464 1.460 -0.028 7.7 -57.4 -50.5
C 0.969 2.842 0.119 90.4 13.4 -154.8
O 0.367 3.237 -1.152 102.1 103.5 55.4
H -1.328 -4.030 0.771 23.1 -44.8 6.0
H -2.818 -3.300 1.027 -83.5 -8.8 29.2
H 0.475 -3.135 -0.176 -21.2 56.2 10.0
H 1.750 -1.060 -0.461 74.1 -16.2 -21.2
H -0.158 0.595 0.940 -24.4 -5.4 44.8
H -1.401 0.248 -0.803 3.9 13.1 -5.1
H 2.175 1.224 0.733 12.7 -6.4 17.5
H 2.006 1.242 -1.045 -20.2 21.7 39.4
H 1.844 3.514 0.185 -12.8 -3.7 7.2
H 0.377 2.943 0.875 -85.8 17.4 103.8
H -0.263 2.666 -1.365 -94.8 -91.7 -26.3

CN(C)CN=C=S

Energy above the relaxed shape: 11.6 kcal/mol

15
positions, forces
C 1.160 -0.318 -1.165 -33.4 54.2 -24.4
N 0.785 -0.464 0.231 0.4 5.4 -9.9
C 1.136 0.717 1.002 1.2 0.6 0.8
C -0.583 -0.819 0.385 -2.8 0.0 -0.4
N -1.516 0.205 -0.114 1.8 -1.0 1.1
C -2.686 0.409 -0.227 -0.5 0.0 0.0
S -4.209 0.777 -0.423 -0.1 0.0 0.0
H 0.909 -1.227 -1.708 -3.0 3.3 -1.8
H 0.552 0.699 -1.742 39.6 -65.6 36.7
H 2.236 -0.163 -1.230 -2.9 4.4 -1.6
H 2.211 0.875 0.940 -0.6 0.0 0.0
H 0.869 0.564 2.046 0.1 -0.3 0.2
H 0.628 1.618 0.637 -0.1 -0.8 -0.6
H -0.786 -1.735 -0.167 0.0 -0.1 0.0
H -0.804 -0.968 1.440 0.1 -0.1 0.0

N#CCCC(=S)OCCl

Energy above the relaxed shape: 5.2 kcal/mol

15
positions, forces
N -0.726 3.127 -1.249 -29.4 21.2 -26.7
C 0.025 2.600 -0.572 36.0 -28.6 32.3
C 1.009 1.890 0.272 6.8 -24.7 -62.6
C 1.078 0.356 -0.076 -14.1 42.3 -28.1
C -0.194 -0.340 0.277 12.2 -34.3 -13.4
S -1.297 0.094 1.330 -20.9 14.5 21.7
O -0.241 -1.508 -0.424 20.8 12.7 -13.5
C -1.250 -2.438 -0.216 -4.0 12.5 13.8
Cl -0.840 -3.462 1.155 -1.3 -6.4 9.2
H 0.750 2.016 1.264 -9.6 6.9 47.9
H 1.985 2.311 0.062 3.0 3.8 3.2
H 1.919 -0.053 0.451 6.7 -10.8 5.7
H 1.232 0.232 -1.181 0.7 1.2 23.5
H -2.179 -1.923 -0.008 -4.9 -3.9 0.8
H -1.276 -3.066 -1.074 -2.1 -6.5 -13.9

CC(=O)O/C=C\[C@H](O)Br

Energy above the relaxed shape: 22.6 kcal/mol

16
positions, forces
C -2.598 1.328 0.531 109.8 -111.2 -78.7
C -1.071 1.716 0.396 -69.6 -86.3 0.1
O -0.586 2.767 0.510 25.9 49.8 3.6
O -0.378 0.528 0.122 -3.9 39.2 8.0
C 0.973 0.724 -0.015 -12.2 -74.7 -11.7
C 1.716 -0.346 -0.278 59.2 -3.5 -11.3
C 1.284 -1.763 -0.413 -33.8 17.5 37.7
O 2.194 -2.634 0.191 27.2 104.8 1.2
Br 0.933 -2.154 -2.287 2.5 -5.7 -7.1
H -2.858 0.775 -0.463 6.1 24.9 42.6
H -3.086 2.148 0.651 -76.8 114.1 16.6
H -2.704 0.637 1.332 -2.8 -11.1 14.2
H 1.377 1.665 0.026 10.9 49.4 5.1
H 2.809 -0.187 -0.464 -25.3 -1.1 6.6
H 0.280 -1.799 0.075 14.2 -11.9 -12.3
H 1.921 -3.474 0.056 -31.3 -94.2 -14.5